Calculated bond lengths and angles (gas phase, atoms numbered as in the SMILES, hydrogens last):

**COP(=O)(OC)c1ccc(C#N)o1**

{"bond": "C1-O2", "length_angstrom": 1.436}
{"bond": "O2-P3", "length_angstrom": 1.579}
{"bond": "P3=O4", "length_angstrom": 1.458}
{"bond": "P3-O5", "length_angstrom": 1.565}
{"bond": "O5-C6", "length_angstrom": 1.438}
{"bond": "P3-C7", "length_angstrom": 1.779}
{"bond": "C7:C8", "length_angstrom": 1.362}
{"bond": "C8:C9", "length_angstrom": 1.423}
{"bond": "C9:C10", "length_angstrom": 1.362}
{"bond": "C10-C11", "length_angstrom": 1.419}
{"bond": "C11#N12", "length_angstrom": 1.158}
{"bond": "C10:O13", "length_angstrom": 1.357}
{"bond": "O13:C7", "length_angstrom": 1.363}

{"angle": "C1-O2-P3", "value_degrees": 118.2}
{"angle": "O2-P3-O4", "value_degrees": 115.1}
{"angle": "O2-P3-O5", "value_degrees": 101.7}
{"angle": "O2-P3-C7", "value_degrees": 106.7}
{"angle": "O4-P3-O5", "value_degrees": 118.8}
{"angle": "O4-P3-C7", "value_degrees": 111.0}
{"angle": "O5-P3-C7", "value_degrees": 102.0}
{"angle": "P3-O5-C6", "value_degrees": 118.9}
{"angle": "P3-C7-C8", "value_degrees": 129.0}
{"angle": "P3-C7-O13", "value_degrees": 120.4}
{"angle": "C8-C7-O13", "value_degrees": 110.6}
{"angle": "C7-C8-C9", "value_degrees": 106.4}
{"angle": "C8-C9-C10", "value_degrees": 105.6}
{"angle": "C9-C10-C11", "value_degrees": 131.3}

**C#CC[C@@H](C=C)S/C=C/F**

{"bond": "C1#C2", "length_angstrom": 1.205}
{"bond": "C2-C3", "length_angstrom": 1.460}
{"bond": "C3-C4", "length_angstrom": 1.534}
{"bond": "C4-C5", "length_angstrom": 1.491}
{"bond": "C5=C6", "length_angstrom": 1.332}
{"bond": "C4-S7", "length_angstrom": 1.830}
{"bond": "S7-C8", "length_angstrom": 1.750}
{"bond": "C8=C9", "length_angstrom": 1.328}
{"bond": "C9-F10", "length_angstrom": 1.339}

{"angle": "C1-C2-C3", "value_degrees": 178.8}
{"angle": "C2-C3-C4", "value_degrees": 111.7}
{"angle": "C3-C4-C5", "value_degrees": 112.6}
{"angle": "C3-C4-S7", "value_degrees": 105.7}
{"angle": "C5-C4-S7", "value_degrees": 110.5}
{"angle": "C4-C5-C6", "value_degrees": 123.7}
{"angle": "C4-S7-C8", "value_degrees": 100.2}
{"angle": "S7-C8-C9", "value_degrees": 119.4}
{"angle": "C8-C9-F10", "value_degrees": 121.2}

**C#CC[C@@H](C=C)S/C=C\F**

{"bond": "C1#C2", "length_angstrom": 1.205}
{"bond": "C2-C3", "length_angstrom": 1.460}
{"bond": "C3-C4", "length_angstrom": 1.535}
{"bond": "C4-C5", "length_angstrom": 1.490}
{"bond": "C5=C6", "length_angstrom": 1.332}
{"bond": "C4-S7", "length_angstrom": 1.828}
{"bond": "S7-C8", "length_angstrom": 1.744}
{"bond": "C8=C9", "length_angstrom": 1.328}
{"bond": "C9-F10", "length_angstrom": 1.341}

{"angle": "C1-C2-C3", "value_degrees": 178.6}
{"angle": "C2-C3-C4", "value_degrees": 111.7}
{"angle": "C3-C4-C5", "value_degrees": 112.2}
{"angle": "C3-C4-S7", "value_degrees": 105.2}
{"angle": "C5-C4-S7", "value_degrees": 111.2}
{"angle": "C4-C5-C6", "value_degrees": 123.7}
{"angle": "C4-S7-C8", "value_degrees": 99.7}
{"angle": "S7-C8-C9", "value_degrees": 123.4}
{"angle": "C8-C9-F10", "value_degrees": 121.7}